## Conformers, calculated (isolated molecules, atoms numbered as in the SMILES, hydrogens last, machine-learned potential, ±0.4 kJ/mol)

### CNC[C@H]1NC[C@@H](N)c2ncnc(NN)c21

| conformer | shape | relative energy (kJ/mol) |
| --- | --- | --- |
| 1 | C1-N2-C3-C4 -174°; N2-C3-C4-N5 66°; C6-C7-N8-H28 -76°; N12-C13-N14-N15 -13°; C13-N14-N15-H32 84° | 0.0 |
| 2 | C1-N2-C3-C4 176°; N2-C3-C4-N5 133°; C6-C7-N8-H28 -175°; N12-C13-N14-N15 6°; C13-N14-N15-H32 -74°; hydrogen bond N14-H···N2 1.87 Å | 0.8 |
| 3 | C1-N2-C3-C4 -98°; N2-C3-C4-N5 -63°; C6-C7-N8-H28 -173°; N12-C13-N14-N15 -15°; C13-N14-N15-H32 -27° | 3.2 |
| 4 | C1-N2-C3-C4 71°; N2-C3-C4-N5 63°; C6-C7-N8-H28 -76°; N12-C13-N14-N15 12°; C13-N14-N15-H32 -82° | 6.0 |
| 5 | C1-N2-C3-C4 168°; N2-C3-C4-N5 -93°; C6-C7-N8-H28 -73°; N12-C13-N14-N15 6°; C13-N14-N15-H32 17°; hydrogen bond N14-H···N2 2.09 Å | 10.8 |

### C#C/C=N/CO

| conformer | shape | relative energy (kJ/mol) |
| --- | --- | --- |
| 1 | C3-N4-C5-O6 0°; N4-C5-O6-H11 -177° | 0.0 |
| 2 | C3-N4-C5-O6 -129°; N4-C5-O6-H11 -49° | 0.8 |

### C#C/C=N\CO

| conformer | shape | relative energy (kJ/mol) |
| --- | --- | --- |
| 1 | C3-N4-C5-O6 -159°; N4-C5-O6-H11 -43° | 0.0 |
| 2 | C3-N4-C5-O6 -180°; N4-C5-O6-H11 -1° | 1.3 |
| 3 | C3-N4-C5-O6 180°; N4-C5-O6-H11 -179° | 12.5 |

### C1CC[C@H]2N[C@H]3OCC[C@@H]3[C@H]2C1

| conformer | shape | relative energy (kJ/mol) |
| --- | --- | --- |
| 1 | N5 on C4 equatorial; C10 on C11 axial | 0.0 |
| 2 | differs in other angles | 6.1 |
| 3 | differs in other angles | 6.3 |
| 4 | differs in other angles | 11.0 |
| 5 | differs in other angles | 13.6 |